Computed addition of water to the C≡N bond with O by substituent (isolated molecules, 298.15 K, machine-learned potential, ±0.8 kcal/mol)

substituent	molecule	product	reaction enthalpy (kcal/mol)
4-nitrophenyl	CS(=O)(=O)CC(O)(C#N)c1ccc([N+](=O)[O-])cc1	CS(=O)(=O)CC(O)(C(N)=O)c1ccc([N+](=O)[O-])cc1	-27.2
trifluoromethyl	CS(=O)(=O)CC(O)(C#N)C(F)(F)F	CS(=O)(=O)CC(O)(C(N)=O)C(F)(F)F	-27.2
4-chlorophenyl	CS(=O)(=O)CC(O)(C#N)c1ccc(Cl)cc1	CS(=O)(=O)CC(O)(C(N)=O)c1ccc(Cl)cc1	-26.6
H	CS(=O)(=O)CC(O)C#N	CS(=O)(=O)CC(O)C(N)=O	-25.6
methylsulfonyl	CS(=O)(=O)CC(O)(C#N)S(C)(=O)=O	CS(=O)(=O)CC(O)(C(N)=O)S(C)(=O)=O	-25.4
isopropenyl	C=C(C)C(O)(C#N)CS(C)(=O)=O	C=C(C)C(O)(CS(C)(=O)=O)C(N)=O	-24.3